Electron affinities of radicals (computed, isolated molecules, 298.15 K, machine-learned potential, ±2 kJ/mol)

radical,anion,electron affinity (kJ/mol)
CCCC([NH])CC=O,CCCC([NH-])CC=O,132.8
CSN1CCC([NH])CC1=O,CSN1CCC([NH-])CC1=O,141.0
CSN1CCC(N)[CH]C1=O,CSN1CCC(N)[CH-]C1=O,181.0
CCCC(N)[CH]C=O,CCCC(N)[CH-]C=O,191.7
CC(=O)NC1C[C](C(C)(C)C)C(=O)O1,CC(=O)NC1C[C-](C(C)(C)C)C(=O)O1,197.2
[CH2]C(=O)NC1CC(C(C)(C)C)C(=O)O1,[CH2-]C(=O)NC1CC(C(C)(C)C)C(=O)O1,201.2
[CH2]C(=O)OCCS(=O)(=O)C=C,C=CS(=O)(=O)CCOC([CH2-])=O,234.7
C=CS(=O)(=O)[CH]COC(C)=O,C=CS(=O)(=O)[CH-]COC(C)=O,260.9
O=C([CH]Cl)CC(O)c1ccc(F)cc1,O=C([CH-]Cl)CC(O)c1ccc(F)cc1,267.9
O=C([CH]C(O)c1ccc(F)cc1)CCl,O=C([CH-]C(O)c1ccc(F)cc1)CCl,271.9
[O]C(CC(=O)CCl)c1ccc(F)cc1,O=C(CCl)CC([O-])c1ccc(F)cc1,294.4
CC(=O)[N]C1CC(C(C)(C)C)C(=O)O1,CC(=O)[N-]C1CC(C(C)(C)C)C(=O)O1,329.4